Computed bond dissociation enthalpies of CC(C)c1cccc2ccc(C(N)=O)cc12 (gas phase, 298.15 K, ±0.6 kcal/mol):

bond: radicals formed; bond dissociation enthalpy (kcal/mol)
C-H: CC(C)c1cc[c]c2ccc(C(N)=O)cc12 + [H]; 113.3
C-H: CC(C)c1cccc2[c]cc(C(N)=O)cc12 + [H]; 113.0
C-H: CC(C)c1c[c]cc2ccc(C(N)=O)cc12 + [H]; 112.5
C-H: CC(C)c1[c]ccc2ccc(C(N)=O)cc12 + [H]; 111.6
C-H: CC(C)c1cccc2c[c]c(C(N)=O)cc12 + [H]; 110.9
N-H: CC(C)c1cccc2ccc(C([NH])=O)cc12 + [H]; 109.9
C-H: CC(C)c1cccc2ccc(C(N)=O)[c]c12 + [H]; 109.4
C-H: [CH2]C(C)c1cccc2ccc(C(N)=O)cc12 + [H]; 102.0
C-C: CC(C)c1cccc2cc[c]cc12 + N[C]=O; 101.0
C-C: C[CH]C + NC(=O)c1ccc2ccc[c]c2c1; 100.1
C-N: CC(C)c1cccc2ccc([C]=O)cc12 + [NH2]; 97.5
C-H: C[C](C)c1cccc2ccc(C(N)=O)cc12 + [H]; 88.6
C-C: [CH3] + C[CH]c1cccc2ccc(C(N)=O)cc12; 74.9